Conformers of O=C(NCF)OC[N+](=O)[O-] (computed, gas phase, atoms numbered as in the SMILES, hydrogens last, ±0.004 eV)

conformer,shape,relative energy (eV)
1,O1-C2-N3-C4 -10°; C2-N3-C4-F5 -88°; O1-C2-O6-C7 -7°; C2-O6-C7-N8 -81°; O6-C7-N8-O9 7°,0.000
2,O1-C2-N3-C4 10°; C2-N3-C4-F5 87°; O1-C2-O6-C7 -8°; C2-O6-C7-N8 -82°; O6-C7-N8-O9 -174°,0.019
3,O1-C2-N3-C4 173°; C2-N3-C4-F5 -80°; O1-C2-O6-C7 8°; C2-O6-C7-N8 81°; O6-C7-N8-O9 176°,0.049
4,O1-C2-N3-C4 -168°; C2-N3-C4-F5 80°; O1-C2-O6-C7 6°; C2-O6-C7-N8 80°; O6-C7-N8-O9 175°,0.083